Relaxed molecules, computed positions (Å). Atoms in no particular order

H1: at (0.253, 2.183, 1.849)
O2: at (-1.013, 3.730, -0.763)
C3: at (-0.421, 4.049, -1.942)
C4: at (-0.686, 0.066, 0.916)
H5: at (1.475, 3.542, -2.872)
O6: at (0.072, -2.704, 0.460)
H7: at (-2.662, -0.856, 0.767)
H8: at (1.998, -5.326, 0.087)
C9: at (-0.147, 2.912, -0.096)
O10: at (-0.535, -4.863, 0.126)
H11: at (2.257, -3.883, 1.110)
H12: at (2.220, -3.711, -0.636)
H13: at (-1.262, 3.114, 1.693)
C14: at (-0.602, 2.398, 1.214)
C15: at (0.795, 3.458, -2.044)
O16: at (-1.399, 1.203, 1.076)
C17: at (1.800, -4.267, 0.200)
C18: at (-1.234, -2.333, 0.524)
H19: at (-1.946, -3.135, 0.393)
C20: at (-1.606, -1.068, 0.733)
H21: at (-0.980, 4.699, -2.587)
O22: at (0.519, 0.026, 0.931)
C23: at (0.324, -4.039, 0.249)
H24: at (1.804, 2.091, -0.553)
C25: at (0.974, 2.713, -0.836)

Bonds of each atom but hydrogen, with their lengths:
O2: C3 1.357, C9 1.365
C3: O2 1.357, C15 1.356, H21 1.073
C4: O16 1.352, C20 1.472, O22 1.206
O6: C18 1.359, C23 1.375
C9: O2 1.365, C14 1.479, C25 1.358
O10: C23 1.197
C14: H1 1.086, C9 1.479, H13 1.085, O16 1.443
C15: C3 1.356, H5 1.075, C25 1.430
O16: C4 1.352, C14 1.443
C17: H8 1.083, H11 1.088, H12 1.088, C23 1.494
C18: O6 1.359, H19 1.080, C20 1.335
C20: C4 1.472, H7 1.078, C18 1.335
O22: C4 1.206
C23: O6 1.375, O10 1.197, C17 1.494
C25: C9 1.358, C15 1.430, H24 1.075

Double bonds: C4=O22, O10=C23, C18=C20
Aromatic bonds: O2:C3, O2:C9, C3:C15, C9:C25, C15:C25

C18=C20 Z: O6 and C4 on the same side

SMILES: CC(=O)O/C=C\C(=O)OCc1ccco1

Atoms in the order of the SMILES: C17, C23, O10, O6, C18, C20, C4, O22, O16, C14, C9, C25, C15, C3, O2

---

H1: at (0.792, -1.048, -2.519)
H2: at (0.547, -2.433, 0.541)
C3: at (-2.478, -0.955, 0.998)
H4: at (-1.205, 0.823, -1.607)
H5: at (3.641, 2.674, -1.468)
H6: at (-3.208, 0.674, -0.189)
C7: at (-3.689, -1.022, 1.884)
H8: at (3.093, 0.949, 1.465)
C9: at (1.048, -0.718, -1.514)
H10: at (2.166, 3.350, -0.821)
C11: at (-1.252, 0.079, -0.821)
C12: at (2.375, 1.241, -0.496)
H13: at (-3.565, -0.385, 2.762)
H14: at (-3.863, -2.037, 2.236)
C15: at (-1.405, -1.825, 1.182)
C16: at (2.950, 2.620, -0.628)
C17: at (-0.178, -0.786, -0.627)
C18: at (1.616, 0.681, -1.628)
H19: at (2.125, -0.454, 0.769)
C20: at (-0.271, -1.742, 0.381)
S21: at (1.356, 1.552, -2.987)
H22: at (-4.580, -0.686, 1.356)
C23: at (-2.383, -0.005, -0.019)
C24: at (2.541, 0.532, 0.634)
H25: at (-1.458, -2.579, 1.957)
H26: at (3.475, 2.894, 0.284)
H27: at (1.809, -1.396, -1.126)

Bonds of each atom but hydrogen, with their lengths:
C3: C7 1.502, C15 1.394, C23 1.395
C7: C3 1.502, H13 1.092, H14 1.088, H22 1.089
C9: H1 1.088, C17 1.515, C18 1.514, H27 1.091
C11: H4 1.083, C17 1.393, C23 1.389
C12: C16 1.500, C18 1.473, C24 1.344
C15: C3 1.394, C20 1.391, H25 1.083
C16: H5 1.089, H10 1.088, C12 1.500, H26 1.087
C17: C9 1.515, C11 1.393, C20 1.392
C18: C9 1.514, C12 1.473, S21 1.635
C20: H2 1.083, C15 1.391, C17 1.392
S21: C18 1.635
C23: C3 1.395, H6 1.082, C11 1.389
C24: H8 1.081, C12 1.344, H19 1.079

Double bonds: C12=C24, C18=S21
Aromatic bonds: C3:C15, C3:C23, C11:C17, C11:C23, C15:C20, C17:C20

SMILES: C=C(C)C(=S)Cc1ccc(C)cc1

Atoms in the order of the SMILES: C24, C12, C16, C18, S21, C9, C17, C11, C23, C3, C7, C15, C20

---

H1: at (0.612, 2.269, 1.301)
H2: at (-1.118, 0.691, 1.356)
C3: at (-0.441, -1.770, 0.882)
H4: at (-1.168, 0.969, -2.224)
H5: at (1.655, 1.419, 0.145)
H6: at (0.794, -3.203, 1.841)
H7: at (-1.877, 0.131, -0.156)
O8: at (-1.496, -1.882, 1.458)
H9: at (0.009, 2.282, -2.281)
C10: at (-0.951, 0.459, 0.307)
O11: at (-0.015, -0.684, 0.261)
C12: at (0.531, -2.928, 0.822)
H13: at (0.560, 0.616, -2.023)
H14: at (1.046, 3.043, -0.225)
N15: at (-0.405, 1.559, -0.375)
C16: at (0.798, 2.092, 0.244)
H17: at (0.029, -3.768, 0.344)
F18: at (1.677, -2.634, 0.125)
C19: at (-0.235, 1.337, -1.802)

Bonds of each atom but hydrogen, with their lengths:
C3: O8 1.207, O11 1.322, C12 1.513
O8: C3 1.207
C10: H2 1.087, H7 1.086, O11 1.478, N15 1.405
O11: C3 1.322, C10 1.478
C12: C3 1.513, H6 1.088, H17 1.089, F18 1.373
N15: C10 1.405, C16 1.454, C19 1.454
C16: H1 1.088, H5 1.094, H14 1.089, N15 1.454
F18: C12 1.373
C19: H4 1.088, H9 1.087, H13 1.096, N15 1.454

Double bond: C3=O8

SMILES: CN(C)COC(=O)CF

Atoms in the order of the SMILES: C19, N15, C16, C10, O11, C3, O8, C12, F18

---

C1: at (1.346, -1.027, 0.698)
H2: at (-3.635, 0.149, -0.516)
C3: at (0.006, 1.398, -0.908)
C4: at (-0.340, 0.491, 0.076)
C5: at (-0.987, 1.858, -1.767)
C6: at (-2.296, 1.408, -1.627)
H7: at (-3.064, 1.768, -2.297)
H8: at (1.719, -1.411, 2.734)
H9: at (2.925, -0.397, 1.944)
H10: at (2.861, -2.798, 0.771)
O11: at (3.122, -2.415, 1.620)
C12: at (-1.634, 0.031, 0.238)
C13: at (2.314, -1.295, 1.824)
H14: at (1.029, 1.732, -0.997)
H15: at (-1.858, -0.678, 1.021)
C16: at (-2.618, 0.498, -0.627)
S17: at (1.206, -1.951, -0.629)
H18: at (-0.736, 2.568, -2.542)
O19: at (0.640, 0.072, 0.983)

Bonds of each atom but hydrogen, with their lengths:
C1: C13 1.509, S17 1.623, O19 1.337
C3: C4 1.382, C5 1.391, H14 1.080
C4: C3 1.382, C12 1.383, O19 1.400
C5: C3 1.391, C6 1.391, H18 1.081
C6: C5 1.391, H7 1.081, C16 1.390
O11: H10 0.967, C13 1.396
C12: C4 1.383, H15 1.080, C16 1.391
C13: C1 1.509, H8 1.093, H9 1.093, O11 1.396
C16: H2 1.081, C6 1.390, C12 1.391
S17: C1 1.623
O19: C1 1.337, C4 1.400

Double bond: C1=S17
Aromatic bonds: C3:C4, C3:C5, C4:C12, C5:C6, C6:C16, C12:C16

SMILES: OCC(=S)Oc1ccccc1

Atoms in the order of the SMILES: O11, C13, C1, S17, O19, C4, C3, C5, C6, C16, C12